Vibrations of C(=C/c1cn[nH]n1)/CCc1ncncn1, C9H10N6, computed (gas phase, harmonic)

Vibrational wavenumbers, cm⁻¹: 23, 40, 61, 75, 109, 162, 204, 252, 270, 341, 349, 386, 497, 543, 551, 560, 634, 703, 707, 719, 742, 794, 806, 824, 883, 911, 973, 989, 997, 1004, 1010, 1022, 1032, 1046, 1054, 1138, 1172, 1181, 1187, 1219, 1245, 1273, 1278, 1295, 1323, 1326, 1338, 1378, 1404, 1424, 1437, 1469, 1494, 1498, 1515, 1552, 1590, 1612, 1703, 3051, 3068, 3098, 3134, 3164, 3188, 3190, 3193, 3256, 3681
Zero-point energy: 516 kJ/mol
Entropy at 298.15 K (vibrations below 60 cm^-1 counted as 60): 469.7 J/(mol K)
Rotational constants (GHz): 1.331, 0.310, 0.257